**Reaction energies, calculated (gas phase, 298.15 K, ±1.7 to 4 kJ/mol)**

| reaction | reaction enthalpy (kJ/mol) | Gibbs energy of reaction (kJ/mol) |
| --- | --- | --- |
| CC(=O)c1nnsn1 + ClCl -> O=C(CCl)c1nnsn1 + Cl | -96.4 | -93.6 |
| CC(=O)c1nnsn1 + O -> CC(O)(O)c1nnsn1 | -29.4 | 20.3 |
| CC(=O)c1nnsn1 + NO -> CC(=NO)c1nnsn1 + O | -54.7 | -48.6 |
| CC(=O)c1nnsn1 + [H][H] -> CC(O)c1nnsn1 | -74.7 | -37.1 |
| CC(=O)c1nnsn1 + CN -> CN=C(C)c1nnsn1 + O | -9.8 | -2.0 |
| CC(=O)c1nnsn1 + C#N -> CC(O)(C#N)c1nnsn1 | -44.5 | 3.9 |
| CC(=O)c1nnsn1 + CO -> COC(C)(O)c1nnsn1 | -45.2 | 10.9 |
| C=CC1CC1C=CCl + C=CC=C -> ClC=CC1CC1C1CC=CCC1 | -169.1 | -106.2 |
| C=CC1CC1C=CCl + C -> C=CC1CC1C + C=CCl | 27.4 | 19.9 |
| C=CC1CC1C=CCl + Cl -> CC(Cl)C1CC1C=CCl | -74.0 | -28.2 |
| C=CC1CC1C=CCl + Br -> C=CC1CC1C(Br)CCl | -70.6 | -23.7 |
| C=CC1CC1C=CCl + Br -> ClC=CC1CC1CCBr | -68.2 | -20.4 |
| C=CC1CC1C=CCl + O -> OCCC1CC1C=CCl | -35.9 | 11.2 |
| C=CC1CC1C=CCl + [H][H] -> C=CCC(C)C=CCl | -144.2 | -110.9 |
| C=CC1CC1C=CCl + O -> C=CC1CC1C(O)CCl | -46.5 | 1.2 |
| FC(F)(F)C1CCCCC1Cc1ccccc1 + O[N+](=O)[O-] -> O=[N+]([O-])c1cccc(CC2CCCCC2C(F)(F)F)c1 + O | -129.0 | -121.3 |
| FC(F)(F)C1CCCCC1Cc1ccccc1 + C -> CC1CCCCC1C(F)(F)F + Cc1ccccc1 | 11.5 | -1.9 |
| FC(F)(F)C1CCCCC1Cc1ccccc1 + ClCl -> FC(F)(F)C1C(Cl)CCCC1Cc1ccccc1 + Cl | -121.5 | -116.7 |
| FC(F)(F)C1CCCCC1Cc1ccccc1 + O[N+](=O)[O-] -> O=[N+]([O-])c1ccc(CC2CCCCC2C(F)(F)F)cc1 + O | -129.5 | -122.2 |
| FC(F)(F)C1CCCCC1Cc1ccccc1 + ClCl -> FC(F)(F)C1CCCCC1Cc1ccccc1Cl + Cl | -125.0 | -120.8 |
| FC(F)(F)C1CCCCC1Cc1ccccc1 + C -> CC1CCCCC1Cc1ccccc1 + FC(F)F | 35.7 | 26.8 |
| FC(F)(F)C1CCCCC1Cc1ccccc1 + ClCl -> FC(F)(F)C1CCCCC1(Cl)Cc1ccccc1 + Cl | -108.8 | -100.8 |
| FC(F)(F)C1CCCCC1Cc1ccccc1 + ClCl -> FC(F)(F)C1CCCCC1Cc1cccc(Cl)c1 + Cl | -124.1 | -120.7 |
| CN(CO)[N+](=O)[O-] + ClCl -> CN(C(O)Cl)[N+](=O)[O-] + Cl | -124.0 | -119.5 |
| CN(CO)[N+](=O)[O-] -> CN(C=O)[N+](=O)[O-] + [H][H] | 50.2 | 12.5 |
| CN(CO)[N+](=O)[O-] + ClCl -> O=[N+]([O-])N(CO)CCl + Cl | -114.2 | -111.7 |
| Cc1cccc(C=CCF)c1 + ClCl -> Cc1cc(Cl)cc(C=CCF)c1 + Cl | -123.6 | -120.9 |
| Cc1cccc(C=CCF)c1 + C=CC=C -> Cc1cccc(C2CC=CCC2CF)c1 | -161.7 | -96.7 |
| Cc1cccc(C=CCF)c1 + O[N+](=O)[O-] -> Cc1ccc([N+](=O)[O-])c(C=CCF)c1 + O | -114.7 | -107.7 |
| Cc1cccc(C=CCF)c1 + [H][H] -> Cc1cccc(CCCF)c1 | -117.4 | -78.6 |
| Cc1cccc(C=CCF)c1 + C -> CC=Cc1cccc(C)c1 + CF | 18.7 | 13.4 |
| Cc1cccc(C=CCF)c1 + ClCl -> Cc1cccc(C=CC(F)Cl)c1 + Cl | -130.2 | -126.7 |
| Cc1cccc(C=CCF)c1 + ClCl -> Cc1cc(C=CCF)ccc1Cl + Cl | -126.2 | -121.4 |
| Cc1cccc(C=CCF)c1 + O -> Cc1cccc(CC(O)CF)c1 | -41.9 | 7.2 |
| Nc1ccc(C(NCl)C(=O)O)cc1 -> Nc1ccc(CNCl)cc1 + O=C=O | -28.1 | -74.9 |
| Nc1ccc(C(NCl)C(=O)O)cc1 + ClCl -> Nc1ccc(C(NCl)C(=O)O)cc1Cl + Cl | -125.7 | -122.3 |
| Nc1ccc(C(NCl)C(=O)O)cc1 + O[N+](=O)[O-] -> Nc1ccc(C(NCl)C(=O)O)c([N+](=O)[O-])c1 + O | -111.5 | -101.4 |
| Nc1ccc(C(NCl)C(=O)O)cc1 + CO -> COC(=O)C(NCl)c1ccc(N)cc1 + O | -22.9 | -17.3 |
| Nc1ccc(C(NCl)C(=O)O)cc1 + ClCl -> Nc1ccc(C(NCl)C(=O)O)c(Cl)c1 + Cl | -119.9 | -116.5 |
| Nc1ccc(C(NCl)C(=O)O)cc1 + O[N+](=O)[O-] -> Nc1ccc(C(NCl)C(=O)O)cc1[N+](=O)[O-] + O | -131.1 | -124.4 |
| Nc1ccc(C(NCl)C(=O)O)cc1 + ClCl -> Nc1ccc(C(Cl)(NCl)C(=O)O)cc1 + Cl | -112.1 | -107.2 |
| Nc1ccc(C(NCl)C(=O)O)cc1 + C -> CC(=O)O + Nc1ccc(CNCl)cc1 | 9.9 | -3.4 |
| CS(=O)(=O)N1CCN(C=O)CC1 + ClCl -> O=CN1CCN(S(=O)(=O)CCl)CC1 + Cl | -96.0 | -93.5 |
| CS(=O)(=O)N1CCN(C=O)CC1 + ClCl -> CS(=O)(=O)N1CCN(C=O)C(Cl)C1 + Cl | -113.1 | -111.3 |
| CS(=O)(=O)N1CCN(C=O)CC1 + OO -> CS(=O)(=O)N1CCN(C(=O)O)CC1 + O | -344.2 | -338.4 |
| CC(=O)OCN=CCC1CC1 + ClCl -> CC(=O)OCN=CCC1(Cl)CC1 + Cl | -125.8 | -122.9 |
| CC(=O)OCN=CCC1CC1 + [H][H] -> CC(=O)OCNCCC1CC1 | -103.8 | -67.2 |
| CC(=O)OCN=CCC1CC1 + ClCl -> O=C(CCl)OCN=CCC1CC1 + Cl | -96.4 | -92.4 |
| CC(=O)OCN=CCC1CC1 + C -> CC + O=COCN=CCC1CC1 | 42.7 | 41.3 |
| CC(=O)OCN=CCC1CC1 + [H][H] -> CCCCC=NCOC(C)=O | -147.5 | -115.2 |
| CC(=O)OCN=CCC1CC1 + C -> C=NCOC(C)=O + CCC1CC1 | 33.7 | 24.0 |
| CC(=O)OCN=CCC1CC1 + [H][H] -> CC(=O)OCN=CCC(C)C | -161.9 | -127.5 |
| CC(=O)OCN=CCC1CC1 + O -> CC(=O)O + OCN=CCC1CC1 | 10.9 | 2.9 |
| C#CCNC + ClCl -> C#CCNCCl + Cl | -139.1 | -136.9 |
| C#CCNC + [H][H] -> C=CCNC | -170.8 | -134.0 |
| C#CCNC + C -> C#C + CCNC | 24.4 | 24.6 |
| C#CCNC + ClCl -> C#CC(Cl)NC + Cl | -132.4 | -130.4 |
| C#CCNC + C -> C#CC + CNC | 11.0 | 6.5 |
| C=CC(OC(=O)CBr)c1ccc(Cl)cc1 + ClCl -> C=CC(OC(=O)CBr)c1ccc(Cl)cc1Cl + Cl | -119.1 | -115.6 |
| C=CC(OC(=O)CBr)c1ccc(Cl)cc1 + ClCl -> C=CC(OC(=O)C(Cl)Br)c1ccc(Cl)cc1 + Cl | -98.1 | -94.4 |
| C=CC(OC(=O)CBr)c1ccc(Cl)cc1 + ClCl -> C=CC(OC(=O)CBr)c1ccc(Cl)c(Cl)c1 + Cl | -113.2 | -109.2 |
| C=CC(OC(=O)CBr)c1ccc(Cl)cc1 + C=CC=C -> O=C(CBr)OC(c1ccc(Cl)cc1)C1CC=CCC1 | -174.1 | -109.4 |
| C=CC(OC(=O)CBr)c1ccc(Cl)cc1 + Cl -> O=C(CBr)OC(CCCl)c1ccc(Cl)cc1 | -70.6 | -24.1 |
| C=CC(OC(=O)CBr)c1ccc(Cl)cc1 + [H][H] -> CCC(OC(=O)CBr)c1ccc(Cl)cc1 | -135.0 | -98.8 |
| C=CC(OC(=O)CBr)c1ccc(Cl)cc1 + C -> C=CC(OC(C)=O)c1ccc(Cl)cc1 + CBr | -3.7 | -13.2 |
| C=CC(OC(=O)CBr)c1ccc(Cl)cc1 + N -> C=CC(OC(=O)CN)c1ccc(Cl)cc1 + Br | 2.7 | 2.3 |
| OCC[SiH2]OCC1CO1 + C -> CCO + C[SiH2]OCC1CO1 | 6.2 | -7.0 |
| OCC[SiH2]OCC1CO1 + ClCl -> OCC(Cl)[SiH2]OCC1CO1 + Cl | -117.7 | -116.1 |
| OCC[SiH2]OCC1CO1 + C -> CC[SiH2]OCC1CO1 + CO | 36.0 | 20.6 |
| OCC[SiH2]OCC1CO1 -> C=C[SiH2]OCC1CO1 + O | 47.3 | -2.8 |
| OCC[SiH2]OCC1CO1 + ClCl -> OCC[SiH2]OCC1OC1Cl + Cl | -120.0 | -119.7 |
| OCC[SiH2]OCC1CO1 + O -> OCC[SiH2]OCC(O)CO | -92.6 | -49.3 |
| OCC[SiH2]OCC1CO1 -> O=CC[SiH2]OCC1CO1 + [H][H] | 64.9 | 27.4 |
| COCC(CCCO)C(=O)O + ClCl -> COCC(CC(Cl)CO)C(=O)O + Cl | -139.6 | -138.9 |
| COCC(CCCO)C(=O)O -> COCCCCCO + O=C=O | -27.4 | -73.3 |
| COCC(CCCO)C(=O)O + ClCl -> COCC(Cl)(CCCO)C(=O)O + Cl | -116.5 | -119.6 |
| COCC(CCCO)C(=O)O -> COCC(CCC=O)C(=O)O + [H][H] | 64.3 | 25.1 |
| COCC(CCCO)C(=O)O + C -> CC(=O)O + COCCCCCO | 10.7 | -1.8 |
| COCC(CCCO)C(=O)O + CN -> CNC(=O)C(CCCO)COC + O | -41.3 | -40.1 |
| COCC(CCCO)C(=O)O + C -> CCC(COC)C(=O)O + CCO | 8.7 | -7.6 |
| COCC(CCCO)C(=O)O -> C=CCC(COC)C(=O)O + O | 32.6 | -20.1 |